Enthalpies of homolysis (computed, isolated molecules, 298.15 K, from a machine-learned potential, ±2 kJ/mol):

**CC(C)(C)c1cccc(CC=O)c1**

| bond | radicals formed | enthalpy of homolysis (kJ/mol) |
| --- | --- | --- |
| C-H | CC(C)(C)c1cc[c]c(CC=O)c1 + [H] (hydrogen atom) | 473 |
| C-H | CC(C)(C)c1c[c]cc(CC=O)c1 + [H] (hydrogen atom) | 470 |
| C-H | CC(C)(C)c1[c]ccc(CC=O)c1 + [H] (hydrogen atom) | 467 |
| C-H | CC(C)(C)c1[c]c(CC=O)ccc1 + [H] (hydrogen atom) | 466 |
| C-H | [CH2]C(C)(C)c1cccc(CC=O)c1 + [H] (hydrogen atom) | 427 |
| C-C | C[C](C)C (tert-butyl radical) + O=CCc1c[c]ccc1 | 413 |
| C-C | CC(C)(C)c1c[c]ccc1 + [CH2]C=O | 399 |
| C-H | CC(C)(C)c1cccc(C[C]=O)c1 + [H] (hydrogen atom) | 374 |
| C-H | CC(C)(C)c1cccc([CH]C=O)c1 + [H] (hydrogen atom) | 344 |
| C-C | [CH3] (methyl radical) + C[C](C)c1cccc(CC=O)c1 | 318 |
| C-C | [CH2]c1cccc(C(C)(C)C)c1 + [CH]=O (formyl radical) | 298 |

**CC(C)c1cc(C#N)no1**

| bond | radicals formed | enthalpy of homolysis (kJ/mol) |
| --- | --- | --- |
| C-C | CC(C)c1c[c]no1 + [C]#N | 557 |
| C-H | CC(C)c1[c]c(C#N)no1 + [H] (hydrogen atom) | 514 |
| C-C | C[CH]C (isopropyl radical) + N#Cc1c[c]on1 | 469 |
| C-H | [CH2]C(C)c1cc(C#N)no1 + [H] (hydrogen atom) | 428 |
| C-H | C[C](C)c1cc(C#N)no1 + [H] (hydrogen atom) | 353 |
| C-C | [CH3] (methyl radical) + C[CH]c1cc(C#N)no1 | 320 |

**FCc1nc[nH]n1**

| bond | radicals formed | enthalpy of homolysis (kJ/mol) |
| --- | --- | --- |
| C-H | FCc1n[c][nH]n1 + [H] (hydrogen atom) | 496 |
| C-C | [CH2]F + [c]1nc[nH]n1 | 462 |
| N-H | FCC1=N[N]C=N1 + [H] (hydrogen atom) | 458 |
| C-F | [F] (fluorine atom) + [CH2]c1nc[nH]n1 | 421 |
| C-H | F[CH]c1nc[nH]n1 + [H] (hydrogen atom) | 383 |

**NC(CBr)c1ccc([N+](=O)[O-])cc1**

| bond | radicals formed | enthalpy of homolysis (kJ/mol) |
| --- | --- | --- |
| C-H | NC(CBr)c1c[c]c([N+](=O)[O-])cc1 + [H] (hydrogen atom) | 484 |
| C-H | NC(CBr)c1[c]cc([N+](=O)[O-])cc1 + [H] (hydrogen atom) | 475 |
| N-H | [NH]C(CBr)c1ccc([N+](=O)[O-])cc1 + [H] (hydrogen atom) | 428 |
| C-H | NC([CH]Br)c1ccc([N+](=O)[O-])cc1 + [H] (hydrogen atom) | 420 |
| C-C | N[CH]CBr + O=[N+]([O-])c1cc[c]cc1 | 382 |
| C-H | N[C](CBr)c1ccc([N+](=O)[O-])cc1 + [H] (hydrogen atom) | 326 |
| C-N | [NH2] (amino radical) + O=[N+]([O-])c1ccc([CH]CBr)cc1 | 311 |
| C-N | NC(CBr)c1cc[c]cc1 + O=[N+][O-] | 308 |
| C-Br | [CH2]C(N)c1ccc([N+](=O)[O-])cc1 + [Br] (bromine atom) | 303 |
| C-C | N[CH]c1ccc([N+](=O)[O-])cc1 + [CH2]Br | 291 |

**CC(=O)OC(=S)CCC#N**

| bond | radicals formed | enthalpy of homolysis (kJ/mol) |
| --- | --- | --- |
| C-C | [CH2]CC(=S)OC(C)=O + [C]#N | 506 |
| C-H | [CH2]C(=O)OC(=S)CCC#N + [H] (hydrogen atom) | 414 |
| C-H | CC(=O)OC(=S)C[CH]C#N + [H] (hydrogen atom) | 390 |
| C-C | [CH3] (methyl radical) + N#CCCC(=S)O[C]=O | 385 |
| C-C | CC(=O)O[C]=S + [CH2]CC#N | 365 |
| C-H | CC(=O)OC(=S)[CH]CC#N + [H] (hydrogen atom) | 355 |
| C-O | CC([O])=O + N#CCC[C]=S | 354 |
| C-C | [CH2]C(=S)OC(C)=O + [CH2]C#N | 279 |
| C-O | C[C]=O (acetyl radical) + N#CCCC([O])=S | 269 |

**N#CN1CCC(C(=O)O)C1**

| bond | radicals formed | enthalpy of homolysis (kJ/mol) |
| --- | --- | --- |
| O-H | N#CN1CCC(C([O])=O)C1 + [H] (hydrogen atom) | 461 |
| C-O | N#CN1CCC([C]=O)C1 + [OH] (hydroxyl radical) | 459 |
| C-N | [C]#N + O=C(O)C1CC[N]C1 | 448 |
| C-H | N#CN1C[CH]C(C(=O)O)C1 + [H] (hydrogen atom) | 413 |
| C-H | N#CN1[CH]CC(C(=O)O)C1 + [H] (hydrogen atom) | 392 |
| C-H | N#CN1[CH]C(C(=O)O)CC1 + [H] (hydrogen atom) | 385 |
| C-H | N#CN1CC[C](C(=O)O)C1 + [H] (hydrogen atom) | 378 |
| C-C | N#CN1C[CH]CC1 + O=[C]O | 374 |

**CS(=O)(=O)c1cccc(OP(=O)(O)O)c1**

| bond | radicals formed | enthalpy of homolysis (kJ/mol) |
| --- | --- | --- |
| O-P | CS(=O)(=O)c1cccc(O[P](=O)O)c1 + [OH] (hydroxyl radical) | 517 |
| C-H | CS(=O)(=O)c1[c]c(OP(=O)(O)O)ccc1 + [H] (hydrogen atom) | 487 |
| O-H | CS(=O)(=O)c1cccc(OP([O])(=O)O)c1 + [H] (hydrogen atom) | 484 |
| C-H | CS(=O)(=O)c1cc[c]c(OP(=O)(O)O)c1 + [H] (hydrogen atom) | 483 |
| C-H | CS(=O)(=O)c1[c]ccc(OP(=O)(O)O)c1 + [H] (hydrogen atom) | 483 |
| C-H | CS(=O)(=O)c1c[c]cc(OP(=O)(O)O)c1 + [H] (hydrogen atom) | 475 |
| C-O | CS(=O)(=O)c1c[c]ccc1 + [O]P(=O)(O)O | 445 |
| C-H | [CH2]S(=O)(=O)c1cccc(OP(=O)(O)O)c1 + [H] (hydrogen atom) | 437 |
| O-P | CS(=O)(=O)c1cccc([O])c1 + O=[P](O)O | 390 |
| C-S | C[S](=O)=O + O=P(O)(O)Oc1c[c]ccc1 | 345 |
| C-S | [CH3] (methyl radical) + O=[S](=O)c1cccc(OP(=O)(O)O)c1 | 302 |